**Enthalpies of isomers, calculated (gas phase, 298.15 K)**

C10H16O (±0.02 eV)

isomer	enthalpy above the lowest of these (eV)
C=C(C)CO/C=C/C1CCC1	0.195
C=CO[C@@H](C=C)/C=C/C(C)C	0.007
C=CC/C=C/[C@@H](CC)OC=C	0.000

C13H14O2 (±0.011 eV)

isomer	enthalpy above the lowest of these (eV)
C=CO[C@@H](/C=C\[C@H]1CO1)c1ccccc1	0.054
C=CO[C@@H](/C=C\[C@@H]1CO1)c1ccccc1	0.051
C=CO[C@@H](/C=C/[C@@H]1CO1)c1ccccc1	0.003
C=CO[C@@H](/C=C/[C@H]1CO1)c1ccccc1	0.000

C9H14O4 (±0.01 eV)

isomer	enthalpy above the lowest of these (eV)
C=C[C@@H](CCO)OC(=O)C[C@H]1CO1	0.007
C=C[C@@H](CCO)OC(=O)C[C@@H]1CO1	0.000